Distorted molecules: calculated positions (Å) and forces (eV/Å, ±0.009); atoms in the order of the SMILES, hydrogens last

## FCC(=S)OCOC(F)(F)F

Energy above the relaxed shape: 6.142 eV

atom x y z Fx Fy Fz
F1 -1.462 3.002 1.803 -0.893 3.054 -0.797
C2 -0.794 1.828 1.737 -20.062 -4.762 -0.652
C3 -1.202 1.163 0.439 2.897 -1.497 -2.087
S4 -1.970 1.758 -0.874 0.020 -0.317 1.164
O5 -0.371 0.005 0.356 0.081 1.728 2.194
C6 -0.188 -0.691 -0.814 -8.220 -4.042 1.612
O7 0.451 -2.021 -0.530 -7.263 5.868 0.830
C8 1.634 -1.761 -0.789 2.409 -9.621 -3.689
F9 2.106 -2.986 -0.495 3.028 -1.557 1.638
F10 2.293 -0.858 -0.426 4.546 8.441 8.059
F11 1.937 -1.668 -2.024 -0.930 -0.773 -7.520
H12 -1.455 1.418 2.573 2.333 -1.348 -0.565
H13 0.011 2.058 1.827 17.265 3.192 2.002
H14 0.075 -0.071 -1.588 1.795 0.833 -1.966
H15 -1.351 -1.057 -1.045 2.994 0.801 -0.220

Bond to hydrogen, length, relaxed length, force on H away from its neighbour:
C2–H12 1.142 1.089 -1.280
C2–H13 0.842 1.090 17.591
C6–H14 1.026 1.088 2.447
C6–H15 1.241 1.085 -3.001

## CC(=O)C[C@@H]1CCC=C1C

Energy above the relaxed shape: 0.218 eV

atom x y z Fx Fy Fz
C1 -2.940 -1.382 1.396 -0.035 0.306 0.502
C2 -1.937 -1.200 0.282 0.637 0.559 0.982
O3 -1.834 -1.932 -0.662 -0.428 -0.786 -0.694
C4 -0.993 -0.037 0.452 -0.574 1.012 -1.265
C5 0.153 0.000 -0.554 -0.550 -0.483 0.288
C6 1.119 -1.176 -0.331 0.069 0.254 -2.071
C7 2.491 -0.592 -0.709 0.422 -0.395 -1.248
C8 2.316 0.894 -0.592 0.522 -0.420 0.623
C9 1.039 1.209 -0.463 -1.161 1.065 0.117
C10 0.425 2.595 -0.360 1.497 -0.956 0.585
H11 -2.439 -1.586 2.364 -0.103 0.143 -0.614
H12 -3.545 -0.472 1.545 0.291 -0.268 -0.125
H13 -3.590 -2.203 1.166 -0.329 -0.392 -0.106
H14 -1.631 0.865 0.342 0.282 -0.265 0.154
H15 -0.598 -0.012 1.434 0.282 -0.010 1.192
H16 -0.299 -0.017 -1.554 0.124 -0.181 -0.007
H17 1.130 -1.449 0.695 -0.088 -0.306 0.955
H18 0.846 -2.045 -0.956 0.132 0.349 0.518
H19 2.782 -0.803 -1.775 -0.343 -0.114 0.802
H20 3.269 -1.034 -0.101 0.339 0.170 0.189
H21 3.149 1.581 -0.586 -0.024 0.123 -0.095
H22 -0.224 2.778 -1.173 -0.837 0.218 -0.858
H23 1.229 3.315 -0.383 0.117 0.369 -0.018
H24 -0.109 2.719 0.572 -0.243 0.011 0.195

Bond to hydrogen, length, relaxed length, force on H away from its neighbour:
C1–H11 1.109 1.091 -0.609
C1–H12 1.103 1.090 -0.398
C1–H13 1.072 1.086 0.522
C4–H14 1.110 1.095 -0.393
C4–H15 1.059 1.094 1.211
C5–H16 1.098 1.096 -0.042
C6–H17 1.062 1.093 1.001
C6–H18 1.105 1.087 -0.600
C7–H19 1.125 1.093 -0.827
C7–H20 1.082 1.091 0.281
C8–H21 1.080 1.082 0.059
C10–H22 1.056 1.092 1.212
C10–H23 1.080 1.088 0.334
C10–H24 1.081 1.092 0.289

## O=C(S)CCCO

Energy above the relaxed shape: 6.538 eV

atom x y z Fx Fy Fz
O1 -0.295 0.765 -1.614 0.033 -8.364 -15.549
C2 -0.360 1.028 -0.582 2.703 11.126 4.783
S3 -0.114 2.909 -0.599 -0.108 2.977 3.244
C4 -0.506 0.805 0.665 2.932 -9.909 6.854
C5 -0.661 -1.007 0.567 -1.253 2.982 -2.175
C6 0.766 -1.465 0.443 -1.294 -4.637 4.990
O7 1.569 -0.876 -0.433 -1.519 0.300 -5.753
H8 0.069 3.092 -1.843 0.262 -0.037 -2.097
H9 -1.425 1.000 0.802 -6.453 2.063 2.314
H10 0.209 0.807 1.469 0.239 1.174 -0.331
H11 -1.176 -1.179 -0.538 0.681 0.154 3.142
H12 -1.277 -1.221 1.483 0.845 -0.556 -1.236
H13 1.296 -1.281 1.489 -1.046 -0.856 -1.863
H14 0.526 -2.736 0.292 1.489 3.028 0.340
H15 1.014 -0.950 -1.381 2.487 0.556 3.338

Bond to hydrogen, length, relaxed length, force on H away from its neighbour:
S3–H8 1.271 1.336 2.085
C4–H9 0.949 1.093 7.004
C4–H10 1.076 1.093 -0.086
C5–H11 1.231 1.091 -3.126
C5–H12 1.124 1.092 -1.364
C6–H13 1.187 1.091 -2.242
C6–H14 1.302 1.094 -3.269
O7–H15 1.101 0.961 -4.165

## C=CC[C@@H]1C[C@H]1C(F)(F)F

Energy above the relaxed shape: 0.393 eV

atom x y z Fx Fy Fz
C1 0.617 0.146 2.319 -1.329 -1.807 2.998
C2 1.147 1.102 1.625 0.311 0.113 -2.135
C3 1.168 1.091 0.119 1.088 1.922 -0.312
C4 0.570 -0.077 -0.557 0.044 -1.476 0.280
C5 0.018 0.036 -1.927 -0.359 2.770 0.110
C6 -0.934 -0.131 -0.787 0.833 1.352 0.559
C7 -1.648 -1.371 -0.601 -1.666 -2.438 -0.941
F8 -0.946 -2.467 -1.072 -0.567 1.171 0.826
F9 -2.833 -1.396 -1.310 1.020 0.213 0.445
F10 -2.022 -1.621 0.667 0.611 0.080 -0.417
H11 0.100 -0.739 1.955 0.204 0.336 -0.365
H12 0.601 0.199 3.431 0.189 0.031 -0.917
H13 1.638 1.894 2.121 0.387 0.886 0.332
H14 0.647 2.012 -0.256 0.384 -0.554 0.288
H15 2.246 1.229 -0.216 -1.145 -0.233 0.257
H16 1.035 -1.050 -0.311 -0.356 0.623 -0.221
H17 0.023 1.038 -2.433 0.014 -1.138 0.670
H18 0.108 -0.764 -2.563 0.295 -1.684 -1.337
H19 -1.492 0.735 -0.443 0.041 -0.169 -0.121

Bond to hydrogen, length, relaxed length, force on H away from its neighbour:
C1–H11 1.088 1.079 -0.248
C1–H12 1.113 1.080 -0.917
C2–H13 1.056 1.085 1.001
C3–H14 1.123 1.096 -0.729
C3–H15 1.137 1.095 -1.189
C4–H16 1.106 1.081 -0.747
C5–H17 1.123 1.079 -1.318
C5–H18 1.026 1.079 2.168
C6–H19 1.086 1.081 -0.194

## O=[N+]([O-])[C@@H](O)[C@H](O)Cc1ccc(C(F)(F)F)cc1

Energy above the relaxed shape: 1.083 eV

atom x y z Fx Fy Fz
O1 -2.260 -0.079 2.996 0.542 -5.929 -2.725
N2 -2.135 -1.405 2.396 -1.102 3.934 2.431
O3 -2.887 -2.352 2.588 0.687 1.481 0.085
C4 -1.025 -1.605 1.367 0.062 0.488 0.187
O5 -0.440 -2.832 1.519 -0.129 0.051 0.072
C6 -1.696 -1.436 -0.001 -0.087 0.050 -0.038
O7 -2.472 -2.587 -0.283 -0.016 -0.037 0.076
C8 -0.660 -1.330 -1.112 0.057 -0.008 0.008
C9 0.218 -0.119 -0.965 -0.011 0.013 0.002
C10 1.501 -0.228 -0.430 -0.002 0.041 -0.010
C11 2.298 0.897 -0.258 -0.016 -0.022 0.000
C12 1.811 2.146 -0.624 0.004 -0.009 -0.003
C13 2.652 3.365 -0.391 0.014 0.016 0.005
F14 3.955 3.110 -0.554 -0.020 0.002 0.004
F15 2.332 4.362 -1.222 0.002 -0.006 0.002
F16 2.502 3.835 0.856 0.007 -0.005 -0.012
C17 0.534 2.273 -1.160 -0.014 -0.023 0.005
C18 -0.254 1.142 -1.328 0.030 0.011 0.003
H19 -0.311 -0.817 1.584 -0.032 -0.005 -0.013
H20 -1.021 -3.476 1.094 0.025 -0.015 -0.025
H21 -2.314 -0.533 0.021 0.026 -0.028 0.025
H22 -3.173 -2.659 0.376 -0.019 0.018 -0.082
H23 -0.061 -2.241 -1.111 0.001 0.004 -0.005
H24 -1.207 -1.296 -2.054 -0.009 -0.003 0.004
H25 1.879 -1.202 -0.149 0.011 -0.022 0.008
H26 3.293 0.803 0.151 -0.003 0.000 -0.002
H27 0.164 3.245 -1.450 -0.002 0.007 -0.002
H28 -1.243 1.242 -1.756 -0.007 -0.003 0.000

Bond to hydrogen, length, relaxed length, force on H away from its neighbour:
C4–H19 1.085 1.085 -0.027
O5–H20 0.966 0.966 0.006
C6–H21 1.094 1.094 -0.037
O7–H22 0.965 0.965 -0.044
C8–H23 1.090 1.090 -0.003
C8–H24 1.090 1.090 0.001
C10–H25 1.082 1.082 0.026
C11–H26 1.080 1.080 -0.004
C17–H27 1.080 1.080 0.008
C18–H28 1.082 1.082 0.006

## COc1ccc(C(=O)/C=C\[C@@H](O)S)cc1

Energy above the relaxed shape: 0.166 eV

atom x y z Fx Fy Fz
C1 2.758 -4.346 0.264 -0.001 -0.014 0.008
O2 2.230 -3.454 1.231 0.020 -0.038 -0.011
C3 1.535 -2.389 0.777 -0.015 0.025 -0.004
C4 1.018 -1.540 1.759 -0.008 0.007 -0.017
C5 0.278 -0.432 1.394 -0.005 0.017 0.001
C6 0.051 -0.135 0.044 0.011 -0.025 0.010
C7 -0.707 1.056 -0.402 -0.004 0.016 -0.006
O8 -0.646 1.417 -1.576 0.001 0.008 -0.028
C9 -1.570 1.742 0.580 -0.063 0.002 0.089
C10 -2.130 2.957 0.453 -1.619 0.683 1.871
C11 -1.973 3.996 -0.616 -0.086 0.073 0.021
O12 -0.746 4.069 -1.250 0.010 -0.028 0.021
S13 -3.417 3.812 -1.746 0.021 -0.010 -0.001
C14 0.590 -0.981 -0.925 -0.026 0.033 0.033
C15 1.320 -2.106 -0.574 0.008 -0.008 -0.001
H16 3.479 -3.844 -0.382 -0.009 -0.001 0.007
H17 3.257 -5.130 0.824 -0.006 0.020 -0.009
H18 1.963 -4.782 -0.343 0.012 0.007 0.009
H19 1.210 -1.772 2.796 0.001 -0.003 0.011
H20 -0.100 0.219 2.169 0.003 -0.010 -0.003
H21 -1.831 1.173 1.460 0.003 0.000 0.004
H22 -2.891 3.283 1.311 1.751 -0.751 -1.976
H23 -2.146 4.972 -0.165 -0.004 0.008 0.000
H24 -0.579 3.196 -1.638 0.002 0.000 -0.009
H25 -3.156 2.535 -2.053 -0.005 0.000 0.004
H26 0.423 -0.742 -1.965 0.001 -0.003 -0.018
H27 1.713 -2.747 -1.347 0.007 -0.008 -0.004

Bond to hydrogen, length, relaxed length, force on H away from its neighbour:
C1–H16 1.090 1.090 -0.011
C1–H17 1.085 1.085 -0.022
C1–H18 1.091 1.091 -0.017
C4–H19 1.080 1.080 0.011
C5–H20 1.080 1.080 -0.009
C9–H21 1.080 1.080 0.003
C10–H22 1.192 1.084 -2.745
C11–H23 1.089 1.089 0.008
O12–H24 0.970 0.970 0.004
S13–H25 1.339 1.339 -0.002
C14–H26 1.080 1.080 0.017
C15–H27 1.078 1.078 0.010

## C=C(C)COC(=N)CCO

Energy above the relaxed shape: 4.477 eV

atom x y z Fx Fy Fz
C1 2.489 -2.328 -1.239 -3.673 -0.242 -0.136
C2 1.206 -1.951 -1.205 0.780 2.815 0.326
C3 -0.077 -2.683 -1.561 1.996 1.264 -0.331
C4 1.089 -0.426 -0.898 -1.572 -1.087 1.216
O5 0.003 -0.261 0.311 3.734 -1.907 -3.088
C6 -0.147 0.971 0.597 -4.819 3.799 1.905
N7 0.104 2.145 0.120 4.668 -0.965 -3.633
C8 -1.405 1.080 1.655 1.677 -6.684 -3.995
C9 -1.656 2.388 2.113 -2.248 -0.616 5.295
O10 -2.247 3.097 1.153 2.941 3.516 -4.953
H11 2.710 -3.279 -1.493 0.931 -2.966 -0.854
H12 3.217 -1.724 -0.905 2.474 2.071 0.914
H13 -0.684 -2.378 -0.637 -0.025 -1.483 -1.700
H14 -0.377 -2.149 -2.521 -0.408 -0.847 1.304
H15 0.292 -3.727 -1.833 -1.467 1.043 0.885
H16 0.635 0.121 -1.731 0.025 -0.112 0.226
H17 2.034 0.071 -0.576 -0.825 -0.625 -0.094
H18 1.009 2.114 -0.805 -3.323 0.006 3.355
H19 -2.269 0.574 0.996 1.524 1.474 1.431
H20 -1.109 0.223 2.299 -0.484 1.014 0.662
H21 -2.570 2.242 2.906 2.352 0.567 -1.060
H22 -0.715 2.696 2.651 -0.982 0.812 -0.538
H23 -1.407 3.266 0.403 -3.274 -0.847 2.864

Bond to hydrogen, length, relaxed length, force on H away from its neighbour:
C1–H11 1.009 1.082 3.215
C1–H12 1.003 1.081 3.347
C3–H13 1.147 1.088 -1.751
C3–H14 1.139 1.092 -1.389
C3–H15 1.140 1.087 -1.641
C4–H16 1.095 1.096 -0.238
C4–H17 1.115 1.091 -1.005
N7–H18 1.294 1.014 -4.721
C8–H19 1.199 1.091 -2.507
C8–H20 1.112 1.092 -0.527
C9–H21 1.219 1.089 -2.521
C9–H22 1.127 1.094 -0.855
O10–H23 1.139 0.964 -4.427

## SCOCCCl

Energy above the relaxed shape: 0.175 eV

atom x y z Fx Fy Fz
S1 -2.036 1.797 0.205 0.689 0.629 -0.107
C2 -0.717 1.003 1.191 -1.529 -2.534 -1.062
O3 0.352 0.481 0.465 -0.113 -0.947 -0.850
C4 0.005 -0.657 -0.367 -0.746 0.796 0.017
C5 1.266 -1.193 -1.014 -0.767 0.205 0.619
Cl6 2.275 -1.952 0.218 0.455 -0.242 0.280
H7 -1.264 2.866 -0.161 -0.490 -0.538 0.137
H8 -0.314 1.672 1.860 0.746 1.476 1.446
H9 -1.264 0.175 1.733 0.523 0.813 -0.359
H10 -0.538 -1.421 0.224 0.543 0.217 -0.016
H11 -0.728 -0.347 -1.150 0.610 0.046 0.331
H12 1.832 -0.379 -1.448 0.022 -0.042 -0.216
H13 1.008 -1.969 -1.725 0.058 0.122 -0.221

Bond to hydrogen, length, relaxed length, force on H away from its neighbour:
S1–H7 1.368 1.337 -0.733
C2–H8 1.028 1.084 2.193
C2–H9 1.131 1.093 -1.020
C4–H10 1.108 1.095 -0.424
C4–H11 1.116 1.095 -0.620
C5–H12 1.082 1.086 0.067
C5–H13 1.084 1.085 0.044